## Computed geometry (isolated molecules, Å, at the energy minimum)

51
C16H30F2O2Si
C 2.011 -0.291 0.444
H 3.167 -2.679 2.673
H 4.485 -1.680 2.065
H 0.739 0.190 4.014
H -4.676 2.679 -0.004
H -1.234 3.275 -0.921
H -1.482 2.629 -2.538
H 0.772 -3.398 0.838
H -3.910 2.370 -2.890
H 4.462 -2.975 -1.219
H -1.032 1.572 0.943
C 0.903 1.542 -1.086
H 2.733 0.460 -1.415
H -0.491 -1.287 0.047
H 1.290 -0.491 -1.600
C -0.583 1.228 -1.105
C 1.464 -3.332 -0.001
C -3.735 1.496 -2.259
H -1.203 -0.879 1.596
C -3.670 2.976 -0.294
C -2.663 0.686 -0.106
H 2.802 0.319 0.898
C 0.823 -0.220 1.412
H -2.884 -0.240 -0.643
H 1.129 2.244 -0.277
C 1.756 0.272 -0.967
H 0.826 -1.538 4.421
O -4.964 0.940 -1.810
C -1.515 2.379 -1.477
C -2.920 1.896 -1.041
H -0.737 0.418 -1.831
H 1.932 -4.309 -0.135
H -3.294 0.700 0.782
H -5.500 0.725 -2.575
F -2.994 3.336 0.835
H 3.426 -1.858 -2.103
H -0.610 -0.892 3.608
O 1.121 -1.131 2.469
F -3.768 4.102 -1.058
C 3.943 -2.017 -1.157
Si 2.773 -2.032 0.312
C 3.796 -2.486 1.808
H 4.703 -1.240 -1.055
H 0.779 0.786 1.854
H 0.889 -3.118 -0.904
H -3.161 0.761 -2.832
H 4.393 -3.377 1.601
C -0.554 -0.500 0.802
C 0.478 -0.820 3.683
H 1.164 2.049 -2.019
C -1.174 0.759 0.220
SMILES: CO[C@@H]1C[C@@H]2C[C@@](CO)(C(F)F)C[C@H]2CC[C@@H]1[Si](C)(C)C

51
C16H30F2O2Si
H -1.614 2.769 -3.161
H -1.996 1.625 -0.710
H -1.954 -3.607 -0.511
H 0.502 -1.007 2.013
C -1.110 3.529 -2.559
H -1.096 2.571 0.445
C 1.306 0.830 -0.038
C -1.166 -3.223 1.437
H 0.338 -3.145 -0.127
C -1.472 0.561 1.077
H -1.800 3.847 -1.777
H 2.326 -1.005 0.437
H -2.530 0.663 1.332
H 2.614 2.249 -3.041
H -1.902 -1.552 2.621
H 1.324 5.161 -1.331
H -0.920 0.801 1.991
H 3.880 0.427 0.633
H 1.265 1.281 0.965
H 1.242 -1.093 -0.940
H -1.408 -1.067 -0.336
C -1.848 -4.144 0.438
H 1.195 1.714 -3.940
C 0.235 -2.824 0.914
C -1.150 1.582 -0.022
C -1.076 -3.931 2.772
F -0.404 -5.111 2.643
C -1.169 -0.887 0.720
H 3.377 2.086 1.020
H 4.436 1.774 -0.375
F -0.360 -3.179 3.657
H 1.671 3.408 -3.996
C 1.344 -0.692 0.074
H 0.621 4.405 0.093
H -1.225 -5.026 0.271
H -0.925 4.388 -3.207
C 1.609 2.532 -3.347
H -3.502 -5.178 0.383
H -0.118 0.552 -1.600
H -2.981 -1.997 1.302
C 0.284 -1.297 0.978
H 1.037 -3.299 1.478
C -1.934 -1.892 1.583
O -3.120 -4.512 0.956
Si 0.516 2.888 -1.875
C 1.247 4.220 -0.782
H 2.243 3.948 -0.437
O 2.502 1.283 -0.675
C 3.598 1.391 0.203
C 0.117 1.330 -0.862
H -2.046 -4.145 3.214
SMILES: CO[C@@H]1C[C@@H]2C[C@@](CO)(C(F)F)C[C@H]2CC[C@H]1[Si](C)(C)C

42
C14H21N5O2
C -1.187 0.562 -0.241
N -2.768 -1.319 -1.362
H 0.096 4.334 2.024
N -3.636 -2.278 -1.679
H -0.403 0.477 -2.797
H -1.669 -4.833 -2.097
H -2.021 2.405 1.119
N -0.579 -0.554 -0.947
N -3.226 -3.487 -1.968
O 0.553 -5.265 -1.965
C 0.405 3.289 1.913
H 1.391 2.929 -0.025
H 2.725 4.286 1.095
O 1.690 3.135 2.488
C 0.387 2.877 0.393
C -1.925 -3.811 -1.879
N 0.370 -3.108 -1.265
C -0.976 -2.879 -1.501
H 2.644 -3.651 -0.135
H 1.002 0.574 -1.714
C -1.834 0.280 1.149
C 1.060 -4.284 -1.468
C -1.309 1.684 1.535
H -1.185 2.887 3.393
C 2.558 4.199 2.172
H -1.290 -0.519 1.654
H 0.838 -2.343 -0.803
C 0.216 -0.081 -2.085
H -0.264 3.545 -0.174
H 3.506 3.996 2.661
H 0.039 1.618 3.230
H 2.877 -5.229 -0.924
C -0.212 1.492 0.511
H -1.883 1.118 -0.877
C -1.472 -1.582 -1.293
H 0.671 -0.920 -2.607
H 3.083 -3.734 -1.844
C -0.569 2.338 2.683
H 2.158 5.149 2.540
H -2.903 0.093 1.176
C 2.508 -4.218 -1.055
H 0.532 0.827 0.967
SMILES: CO[C@@H]1C[C@@H]2C[C@H](N(C)c3nnncc3NC(C)=O)[C@H]2C1

42
C14H21N5O2
H 4.104 -2.477 1.186
H -2.103 -2.014 -2.921
H 2.996 -1.240 -0.398
N -1.875 1.493 -0.010
C -1.766 -3.102 1.277
N -1.914 -1.231 -0.242
H -1.978 -0.681 0.602
H -3.602 2.666 -0.150
C 2.833 0.957 -0.376
C 1.256 -0.637 0.819
C -2.563 2.775 0.148
C 2.736 -0.443 0.308
H 4.577 -1.677 2.702
O -1.614 -3.311 -1.110
O 3.668 -0.462 1.372
C -0.484 1.608 0.438
H 0.868 -1.624 0.573
C 3.805 -1.744 1.942
H -2.519 3.048 1.200
H 2.758 0.853 -1.459
H -1.118 -2.504 1.917
C -2.139 -0.962 -2.693
N -2.332 -0.130 -3.729
H -2.780 -3.046 1.673
H 1.793 1.842 1.253
H 0.535 3.636 0.085
H -0.507 1.828 1.507
H 3.789 1.412 -0.127
H 0.349 2.587 -1.350
C 0.503 2.610 -0.271
N -2.430 1.163 -3.541
N -2.267 1.692 -2.329
C -1.750 -2.594 -0.142
H 0.464 0.284 -0.937
C 1.604 1.632 0.195
C -2.036 0.914 -1.282
H 2.876 -2.084 2.407
H -2.113 3.567 -0.452
C -2.013 -0.484 -1.401
H 1.252 -0.511 1.904
C 0.573 0.525 0.127
H -1.438 -4.135 1.281
SMILES: CO[C@@H]1C[C@H]2C[C@@H](N(C)c3nnncc3NC(C)=O)[C@@H]2C1

44
C15H25NO3
H 0.000 0.191 -1.786
C -1.640 1.715 3.343
H 2.737 -3.433 -2.188
C 1.422 -3.394 -5.276
H 1.792 -1.387 -1.154
H -1.983 0.792 2.875
H 2.064 -2.571 -5.605
H -2.270 2.524 2.972
C -0.166 1.975 3.051
O -1.622 1.505 0.032
N -1.940 -1.348 0.375
C -0.318 3.714 1.347
H -1.801 1.626 4.417
C 0.099 2.252 1.553
C -0.615 1.272 0.659
H 0.911 -3.815 -6.136
C -0.629 -0.680 -1.607
H -0.716 -2.762 -2.091
H 0.422 1.122 3.389
H -0.025 3.404 4.706
C -0.628 -1.025 -0.076
H 0.942 -2.056 1.056
O 0.432 -2.937 -4.381
H 1.678 -1.540 -3.520
C 1.662 -3.272 -2.155
C 0.317 3.283 3.679
H -1.637 -0.465 -1.947
C 0.007 -1.941 -2.151
H -0.246 -3.133 0.283
H 1.131 -4.223 -2.113
H 1.409 3.292 3.690
H 0.315 4.198 0.606
C -0.206 4.380 2.739
H -1.932 -1.666 1.335
C 1.103 -2.238 -1.151
H -1.337 3.750 0.968
C 0.347 -2.227 0.161
O -0.007 0.078 0.688
H -2.552 -0.547 0.290
H -1.183 4.730 3.070
H 2.047 -4.164 -4.816
H 0.453 5.246 2.728
C 0.994 -2.354 -3.245
H 1.170 2.129 1.384
SMILES: CO[C@@H]1C[C@@H]2C[C@@](N)(OC(=O)[C@H]3CCC[C@H]3C)C[C@H]21